**Conformers, calculated (gas phase, atoms numbered as in the SMILES, hydrogens last, ±0.1 kcal/mol)**

**CC(=O)c1cccc(/C=C/CC#N)c1**

conformer: shape, energy above the lowest (kcal/mol)
1: C1-C2-C4-C5 -1°; C7-C8-C9-C10 174°; C9-C10-C11-C12 0°, 0.00
2: C1-C2-C4-C5 179°; C7-C8-C9-C10 -11°; C9-C10-C11-C12 0°, 0.38
3: C1-C2-C4-C5 -178°; C7-C8-C9-C10 -165°; C9-C10-C11-C12 -1°, 0.52
4: C1-C2-C4-C5 0°; C7-C8-C9-C10 -12°; C9-C10-C11-C12 0°, 0.64
5: C1-C2-C4-C5 0°; C7-C8-C9-C10 11°; C9-C10-C11-C12 124°, 0.98

**CC(=O)c1cccc(/C=C\CC(N)=O)c1**

1: C1-C2-C4-C5 -15°; C7-C8-C9-C10 -138°; C9-C10-C11-C12 -113°; C10-C11-C12-N13 121°; C11-C12-N13-H26 -176°; hydrogen bond N13-H···O3 2.27 Å, 0.00
2: C1-C2-C4-C5 175°; C7-C8-C9-C10 139°; C9-C10-C11-C12 105°; C10-C11-C12-N13 89°; C11-C12-N13-H26 4°, 0.91

**CC(=O)c1cccc(/C=C/CC2CC2)c1**

1: C1-C2-C4-C5 -1°; C7-C8-C9-C10 8°; C9-C10-C11-C12 120°; C10-C11-C12-C13 152°, 0.00
2: C1-C2-C4-C5 2°; C7-C8-C9-C10 -9°; C9-C10-C11-C12 120°; C10-C11-C12-C13 153°, 0.01
3: C1-C2-C4-C5 1°; C7-C8-C9-C10 168°; C9-C10-C11-C12 118°; C10-C11-C12-C13 152°, 0.02
4: C1-C2-C4-C5 178°; C7-C8-C9-C10 166°; C9-C10-C11-C12 121°; C10-C11-C12-C13 153°, 0.09
5: C1-C2-C4-C5 -1°; C7-C8-C9-C10 15°; C9-C10-C11-C12 120°; C10-C11-C12-C13 -82°, 0.37